## Electron affinities of radicals, calculated (isolated molecules, 298.15 K, from a machine-learned potential, ±2 kJ/mol)

| radical | anion | electron affinity (kJ/mol) |
| --- | --- | --- |
| [NH]C1CCN(C(F)(F)F)CC1 | [NH-]C1CCN(C(F)(F)F)CC1 | 115.3 |
| CC(=O)[CH]OCOCOC(F)(F)F | CC(=O)[CH-]OCOCOC(F)(F)F | 191.5 |
| [CH2]C(=O)COCOCOC(F)(F)F | [CH2-]C(=O)COCOCOC(F)(F)F | 220.2 |